## Calculated tautomers (isolated molecules, 298.15 K, from a machine-learned potential, ±0.018 eV)

tautomer A: tautomer B | ΔH (A to B) (eV) | ΔG (A to B) (eV)
NC1=NNC(=S)C1: Nc1cc(S)[nH]n1 | -0.144 | -0.164
N=C1CC(S)=NN1: Nc1cc(S)[nH]n1 | -0.589 | -0.597
Nc1cc(S)n[nH]1: Nc1cc(S)[nH]n1 | -0.103 | -0.086
NC1=NN=C(S)C1: Nc1cc(S)[nH]n1 | -0.540 | -0.548
COCN=C(O)CCN: COCNC(=O)CCN | -0.623 | -0.631
COCNC(O)=CCN: COCNC(=O)CCN | -0.913 | -0.914
CSC(C)(C)CC(=N)O: CSC(C)(C)CC(N)=O | -0.539 | -0.553
CSC(C)(C)C=C(N)O: CSC(C)(C)CC(N)=O | -0.848 | -0.851
CSCC#CC=CO: CSCC#CCC=O | -0.031 | -0.063
NC1C=C(O)N(N)CC1: NC1CCN(N)C(=O)C1 | -0.907 | -0.947
OC(O)=C1C2C(CF)C12: O=C(O)C1C2C(CF)C12 | -1.582 | -1.552